## Bonds broken and formed (calculated, isolated molecules, 298.15 K, bond dissociation enthalpies in kJ/mol, ±2 kJ/mol)

COC(O)c1nnon1 + hydrogen chloride (Cl) -> Clc1nnon1 + COCO
Broken: C-C in COC(O)c1nnon1 462.6, Cl-H in hydrogen chloride (Cl) 431.1
Formed: C-Cl in Clc1nnon1 421.8, C-H in COCO 402.5
ΔH = 893.7 - 824.3 = 69.4 kJ/mol